Reaction enthalpies from bond strengths (computed, gas phase, 298.15 K, bond dissociation enthalpies in kJ/mol, from a machine-learned potential, ±2 kJ/mol)

CNc1nnn[nH]1 + C → CC + Nc1nnn[nH]1; broken C-N in CNc1nnn[nH]1 314.8, C-H in C 438.0; formed C-C in CC 376.5, N-H in Nc1nnn[nH]1 391.7; ΔH 752.8 - 768.2 = -15.4 kJ/mol

COC(=O)CCCCCS(C)(=O)=O + C → COC + CS(=O)(=O)CCCCCC=O; broken O-C in COC(=O)CCCCCS(C)(=O)=O 428.3, C-H in C 438.0; formed O-C in COC 349.5, C-H in CS(=O)(=O)CCCCCC=O 373.8; ΔH 866.3 - 723.3 = 143.0 kJ/mol

CN(CBr)C(=O)CC(N)=O + CCl → C + NC(=O)CC(=O)N(CCl)CBr; broken H-C in CN(CBr)C(=O)CC(N)=O 402.1, C-Cl in CCl 349.7; formed H-C in C 438.0, C-Cl in NC(=O)CC(=O)N(CCl)CBr 332.3; ΔH 751.8 - 770.3 = -18.5 kJ/mol

O=C(CF)CS + CCl → CF + O=C(CS)CCl; broken F-C in O=C(CF)CS 434.4, C-Cl in CCl 349.7; formed F-C in CF 461.5, C-Cl in O=C(CS)CCl 317.0; ΔH 784.1 - 778.5 = 5.6 kJ/mol